## Calculated geometry (isolated molecules, Å, at the energy minimum)

28
C10H12FNO3S
H -1.280 -0.713 -2.679
N -0.858 1.221 -1.852
C 1.193 -2.275 2.064
O 0.371 -1.195 2.261
C 0.870 1.957 -0.387
H -1.402 -1.912 1.115
H 1.205 -4.220 3.149
C 0.553 -0.154 1.355
C -2.243 1.620 -1.614
H 1.424 -2.421 1.004
C 0.524 -3.515 2.648
C 1.500 0.821 1.620
H -1.100 0.619 -3.829
H -2.670 1.971 -2.553
C -0.268 -0.092 0.224
C 1.669 1.885 0.747
H 0.357 2.796 -1.942
H 0.325 -0.042 -3.018
C -0.103 0.983 -0.660
F 2.395 -2.106 2.719
O 1.014 2.987 -1.247
S -1.472 -1.340 -0.094
H -2.260 2.439 -0.897
H 2.402 2.655 0.932
H -2.864 0.805 -1.231
C -0.726 0.207 -2.892
H 2.099 0.731 2.514
O -0.656 -3.713 2.541
SMILES: CN(C)c1c(O)ccc(O[C@@H](F)C=O)c1S